Calculated positions (Å) and forces (eV/Å, ±0.009), distorted molecules. Atoms in the order of the SMILES, hydrogens last

**C=C(C)[C@@H]1CC(=O)N1**

Energy above the relaxed shape: 0.318 eV

atom x y z Fx Fy Fz
C1 0.702 1.712 0.556 -1.043 0.490 0.267
C2 -0.250 0.897 0.088 -1.317 1.886 0.772
C3 -1.758 1.217 0.248 2.254 0.526 0.032
C4 -0.002 -0.338 -0.620 0.288 -1.583 -1.353
C5 -0.129 -1.647 0.224 1.113 -0.416 -1.008
C6 1.383 -1.879 -0.212 -3.353 2.025 1.008
O7 2.167 -2.695 0.042 2.711 -2.697 0.359
N8 1.407 -0.702 -0.865 -0.880 0.449 -0.091
H9 1.721 1.475 0.409 0.929 -0.166 -0.049
H10 0.467 2.647 1.096 0.068 -0.721 -0.409
H11 -2.203 0.411 0.774 -0.730 -0.731 0.421
H12 -1.836 2.131 0.833 -0.276 -0.030 -0.127
H13 -2.194 1.332 -0.730 -0.348 0.060 -0.242
H14 -0.601 -0.396 -1.554 0.240 0.120 0.488
H15 -0.256 -1.476 1.275 -0.048 -0.008 0.439
H16 -0.748 -2.466 -0.147 -0.220 0.393 0.022
H17 2.104 -0.297 -1.435 0.616 0.403 -0.528

**C=CC/C=N\C(=O)CP(C)C**

Energy above the relaxed shape: 0.217 eV

atom x y z Fx Fy Fz
C1 -2.387 -0.293 -3.243 -0.013 0.005 -0.027
C2 -1.697 -0.175 -2.110 0.014 -0.023 0.026
C3 -0.888 1.036 -1.745 0.009 0.004 -0.012
C4 -1.506 1.761 -0.580 -0.043 -0.004 -0.020
N5 -0.972 2.046 0.536 0.038 -0.003 0.012
C6 0.371 1.741 0.811 -0.008 0.031 0.008
O7 1.293 2.335 0.295 -0.006 -0.011 0.000
C8 0.557 0.668 1.846 0.003 0.035 -0.030
P9 0.568 -1.003 1.035 -0.305 -0.069 0.335
C10 0.813 -2.009 2.586 4.538 -0.310 -2.887
C11 2.258 -0.964 0.325 0.037 -0.143 0.237
H12 -2.388 0.494 -3.985 -0.002 -0.011 0.009
H13 -2.960 -1.183 -3.460 0.003 0.012 0.005
H14 -1.703 -0.978 -1.381 0.000 0.014 -0.007
H15 0.142 0.764 -1.514 -0.012 0.009 0.001
H16 -0.868 1.728 -2.590 0.002 -0.006 0.006
H17 -2.542 2.066 -0.717 0.017 -0.001 -0.001
H18 1.498 0.836 2.370 0.002 -0.001 0.002
H19 -0.275 0.683 2.550 0.000 -0.002 -0.013
H20 0.001 -2.002 3.174 -2.832 -0.012 2.092
H21 1.076 -3.041 2.239 -0.478 0.692 0.417
H22 1.739 -1.637 3.099 -0.937 -0.212 -0.135
H23 3.009 -0.745 1.086 0.017 0.000 -0.014
H24 2.479 -1.928 -0.130 0.013 -0.012 -0.016
H25 2.315 -0.198 -0.446 -0.056 0.018 0.011